## Computed acidities of CC(=O)NC1C=COC1 (isolated molecules, 298.15 K, ±2 kJ/mol)

ion formed            atom  deprotonation enthalpy (kJ/mol)
CC(=O)[N-]C1C=COC1    N     1488.2
[CH2-]C(=O)NC1C=COC1  C     1560.5